# Proton affinities (computed, gas phase, 298.15 K, machine-learned potential, ±0.019 eV)

## NCc1cnc(O)nc1

ion formed: atom | proton affinity (eV)
- NCc1cnc(O)[nH+]c1: N | 9.585
- [NH3+]Cc1cnc(O)nc1: N | 9.204
- NCc1cnc([OH2+])nc1: O | 7.790

## SC=CBr

- [SH2+]C=CBr: S | 7.789